## Isomers (calculated, isolated molecules, 298.15 K, from a machine-learned potential, ±1 kJ/mol)

### C7H11NO

isomer: enthalpy above the lowest of these (kJ/mol)
- C=C/C=C(/C=O)N(C)C: 0
- C=C/C=C(\C=O)N(C)C: 1

### C13H17ClN4O5

- CO[C@@](NC(C)=O)(c1cncc([N+](=O)[O-])n1)[C@@H]1CCOC[C@@H]1Cl: 0
- CO[C@@](NC(C)=O)(c1cncc([N+](=O)[O-])n1)[C@H]1CCOC[C@@H]1Cl: 1
- CO[C@@](NC(C)=O)(c1cncc([N+](=O)[O-])n1)[C@H]1CCOC[C@H]1Cl: 2

### C10H11ClN2O

- Nc1ccc([C@@H]2C(=O)N[C@@H]2CCl)cc1: 0
- Nc1ccc([C@@H]2C(=O)N[C@H]2CCl)cc1: 1